## Reaction enthalpies from bond strengths (computed, isolated molecules, 298.15 K, bond dissociation enthalpies in kJ/mol, from a machine-learned potential, ±1.9 kJ/mol)

N#Cc1c[nH]nn1 + C (methane) -> CC#N (acetonitrile) + c1c[nH]nn1
Broken: C-C in N#Cc1c[nH]nn1 576.3, C-H in C (methane) 438.0
Formed: C-C in CC#N (acetonitrile) 511.7, C-H in c1c[nH]nn1 501.9
ΔH = 1014.3 - 1013.6 = 0.7 kJ/mol